(CsCl)12 clusters by shape (±0.017 eV), computed

shape,neighbours per atom,length × width × height (Å),energy above the lowest of the shapes tried (eV)
block of 2 × 2 × 6 atoms,3.7,16.6 × 3.5 × 3.5,0.40
stack of 4 rings of 6 atoms,3.5,10.0 × 6.8 × 5.9,0.61
stack of 2 rings of 12 atoms,3.0,12.2 × 12.2 × 3.4,2.34
hollow cage,3.0,9.8 × 9.4 × 8.2,1.70
stack of 3 rings of 8 atoms,3.3,8.2 × 8.2 × 6.7,1.20
block of 2 × 3 × 4 atoms,3.8,10.2 × 6.8 × 3.5,0.00

Lowest (Å):
Cs (0.14, 0.23, 0.30); Cl (0.16, 0.14, 3.58); Cs (0.05, 0.13, 6.94); Cl (0.22, 0.23, 10.23); Cl (0.13, 3.52, 0.22); Cs (0.04, 3.52, 3.62); Cl (0.10, 3.52, 7.01); Cs (0.01, 3.52, 10.40); Cs (0.11, 6.81, 0.30); Cl (0.13, 6.90, 3.58); Cs (0.03, 6.91, 6.95); Cl (0.21, 6.82, 10.23); Cl (3.33, 0.23, 0.34); Cs (3.51, 0.14, 3.63); Cl (3.41, 0.15, 7.00); Cs (3.42, 0.24, 10.27); Cs (3.54, 3.53, 0.19); Cl (3.45, 3.53, 3.57); Cs (3.51, 3.52, 6.96); Cl (3.41, 3.53, 10.36); Cl (3.30, 6.83, 0.34); Cs (3.49, 6.92, 3.63); Cl (3.39, 6.90, 7.00); Cs (3.41, 6.82, 10.27)


(CsI)18 clusters by shape (machine-learned potential, ±0.017 eV)

| shape | neighbours per atom | length × width × height (Å) | energy above the lowest of the shapes tried (eV) |
| --- | --- | --- | --- |
| block of 3 × 3 × 4 atoms | 4.2 | 11.4 × 7.7 × 7.7 | 0.00 |
| hollow cage | 3.0 | 15.7 × 10.8 × 10.2 | 3.93 |
| stack of 3 rings of 12 atoms | 3.3 | 14.1 × 14.0 × 7.4 | 3.33 |
| stack of 6 rings of 6 atoms | 3.7 | 18.6 × 7.5 × 6.5 | 1.54 |
| block of 2 × 3 × 6 atoms | 4.0 | 18.8 × 7.6 × 3.8 | 0.52 |

Lowest (Å):
atom,x,y,z
Cs,0.245,0.252,0.334
I,0.133,0.124,3.945
Cs,0.156,0.164,7.741
I,0.201,0.209,11.377
I,0.121,3.903,0.163
Cs,0.115,3.895,3.990
I,0.102,3.905,7.712
Cs,0.146,3.898,11.503
Cs,0.241,7.554,0.347
I,0.129,7.666,3.958
Cs,0.154,7.646,7.753
I,0.198,7.588,11.390
I,3.895,0.109,0.161
Cs,3.904,0.094,3.991
I,3.896,0.090,7.715
Cs,3.891,0.146,11.508
Cs,3.900,3.890,0.161
I,3.912,3.892,3.915
Cs,3.916,3.901,7.790
I,3.897,3.897,11.563
I,3.891,7.670,0.169
Cs,3.899,7.690,3.997
I,3.895,7.713,7.721
Cs,3.888,7.648,11.515
Cs,7.546,0.247,0.332
I,7.675,0.135,3.943
Cs,7.637,0.169,7.738
I,7.579,0.220,11.373
I,7.681,3.898,0.157
Cs,7.711,3.906,3.985
I,7.733,3.911,7.709
Cs,7.648,3.908,11.501
Cs,7.541,7.548,0.336
I,7.669,7.678,3.947
Cs,7.636,7.653,7.745
I,7.576,7.598,11.382


(NaI)8 clusters by shape (±0.4 kcal/mol)

shape                        neighbours per atom  length × width × height (Å)  energy above the lowest (kcal/mol)
block of 2 × 2 × 4 atoms     3.5                  9.2 × 3.5 × 3.4              0.0
hollow cage                  3.0                  8.0 × 5.4 × 5.4              9.1
stack of 2 rings of 8 atoms  3.0                  7.4 × 7.4 × 3.5              13.8

Lowest (Å):
Na -0.872 2.344 -0.778
I -1.414 -4.326 0.861
Na -1.204 -3.503 -2.010
Na 1.698 -0.881 -1.659
I 2.198 -1.492 1.381
Na 2.042 4.925 -0.254
Na 2.089 1.546 1.735
I 2.581 4.415 2.644
Na -0.406 4.491 2.482
I -1.012 1.552 2.262
I -0.916 5.360 -0.333
I 2.212 2.124 -1.349
Na 1.534 -4.249 0.367
I 1.718 -3.786 -2.585
I -1.424 -0.514 -1.724
Na -0.944 -1.342 1.271


(RbF)5 clusters by shape (from a machine-learned potential, ±0.017 eV)

| shape | neighbours per atom | length × width × height (Å) | energy above the lowest (eV) |
| --- | --- | --- | --- |
| flat sheet | 2.6 | 10.2 × 2.9 × 0.0 | 0.63 |
| flat ring | 2.0 | 8.0 × 7.8 × 0.1 | 1.26 |
| irregular | 3.0 | 4.8 × 4.6 × 2.9 | 0.00 |

Lowest (Å):
Rb -0.398 -1.058 0.125
Rb -1.188 2.120 -1.915
F 1.768 -2.139 -0.758
Rb 4.154 -1.756 -0.310
F 0.251 1.473 0.197
F 1.141 2.350 -2.899
F -1.053 -0.394 -2.250
Rb 2.467 2.509 -0.725
F 3.826 0.423 -1.398
Rb 1.548 -0.289 -2.846


(RbF)8 clusters by shape (machine-learned potential, ±0.017 eV)

shape,neighbours per atom,length × width × height (Å),energy above the lowest (eV)
hollow cage,3.0,7.0 × 4.6 × 4.6,0.53
stack of 2 rings of 8 atoms,3.0,6.4 × 6.3 × 2.8,0.72
block of 2 × 2 × 4 atoms,3.5,8.0 × 2.9 × 2.8,0.00

Lowest (Å):
atom,x,y,z
Rb,0.089,0.043,0.240
F,0.138,0.099,2.860
Rb,0.001,-0.013,5.540
F,0.184,0.181,8.166
F,0.177,2.612,0.287
Rb,-0.013,2.802,2.912
F,0.105,2.693,5.594
Rb,0.051,2.749,8.214
F,2.655,0.197,0.291
Rb,2.845,0.005,2.917
F,2.705,0.132,5.597
Rb,2.752,0.074,8.216
Rb,2.743,2.766,0.241
F,2.692,2.708,2.861
Rb,2.809,2.838,5.542
F,2.619,2.641,8.167


(ZnS)2 clusters by shape (machine-learned potential, ±0.017 eV)

shape      neighbours per atom  length × width × height (Å)  energy above the lowest (eV)
flat ring  2.0                  3.1 × 2.1 × 0.0              0.00
chain      1.5                  5.0 × 1.9 × 0.0              1.40

Lowest (Å):
atom,x,y,z
Zn,0.017,0.263,0.338
S,0.013,-0.149,2.520
S,0.004,2.420,-0.190
Zn,-0.002,2.007,1.992